Geometry (calculated, gas phase, Å, at the energy minimum)

CC(=O)CC[C@H](O)C(=O)O, C6H10O4

Rotational constants (GHz): 3.318, 0.654, 0.571

20
CC(=O)CC[C@H](O)C(=O)O C6H10O4
O 1.84 0.84 -0.15
H -0.44 0.40 -1.46
H -2.18 1.47 2.86
H -3.22 0.66 1.67
H -0.29 -1.35 -1.52
O 2.88 0.37 -2.41
C -2.26 0.62 2.20
H 2.82 1.05 -1.72
C -0.95 -0.62 0.38
O 1.95 -1.64 -2.64
C -1.16 0.64 1.18
C 2.10 -0.63 -2.01
H 1.08 1.31 0.24
H -2.25 -0.31 2.76
H -1.93 -1.02 0.14
H 1.70 -1.21 -0.02
H -0.50 -1.35 1.06
C 1.39 -0.39 -0.68
O -0.47 1.64 1.02
C -0.12 -0.47 -0.89

CC(=O)CC[C@H](O)CF, C6H11FO2

Rotational constants (GHz): 3.368, 0.739, 0.709

20
CC(=O)CC[C@H](O)CF C6H11FO2
H -2.10 -0.29 -3.26
H -0.48 -1.01 -3.51
H -0.47 -0.17 3.12
H -0.22 -1.48 0.96
O 1.21 1.50 0.75
H 1.09 2.33 1.22
H 1.29 0.15 3.05
C -0.95 -0.53 -1.48
H -0.77 0.93 0.95
C -1.06 -0.27 -2.96
C 0.30 0.49 2.73
H -0.63 0.71 -3.18
F 0.10 1.76 3.27
H 1.08 0.10 -1.31
C 0.45 -0.71 -0.93
O -1.93 -0.60 -0.77
H 0.84 -1.63 -1.36
C 0.23 0.59 1.23
H 1.50 -1.09 0.90
C 0.51 -0.76 0.59

CC(=O)CC[C@H](O)OC(C)=O, C7H12O4

Rotational constants (GHz): 2.597, 0.485, 0.482

23
CC(=O)CC[C@H](O)OC(C)=O C7H12O4
O 0.82 1.04 -1.42
H 0.01 -1.37 -1.54
H 1.62 4.03 -2.48
H -0.56 -2.92 0.25
C -0.06 0.43 -0.44
C -0.66 -1.84 0.44
C 0.21 -1.05 -0.52
H -1.71 -1.60 0.30
H -1.29 -3.35 2.71
O 0.03 3.03 -0.73
C -0.30 -1.63 1.90
H 0.21 0.85 0.53
H -0.84 -2.11 3.91
H 2.78 2.75 -2.04
H -2.22 -1.87 2.81
C 1.77 2.96 -2.39
H 1.26 -1.22 -0.31
O 0.66 -0.98 2.24
H 1.65 2.48 -3.36
C -1.22 -2.28 2.91
H -1.54 1.61 -0.58
C 0.78 2.38 -1.43
O -1.39 0.67 -0.75